Isomers of C12H16N2, calculated (gas phase, 298.15 K, ±3 kJ/mol):

| isomer | ΔH relative to the lowest isomer listed (kJ/mol) |
| --- | --- |
| CC[C@H](CN)Cc1ccc(C#N)cc1 | 0 |
| N#C[C@H](CCN)CCc1ccccc1 | 5 |
| N#CCC[C@H](CCN)c1ccccc1 | 8 |
| C=CN1CCN(c2ccccc2)CC1 | 114 |
| C#CC[C@H](CN)Cc1ccc(N)cc1 | 142 |